Conformers of Clc1ccc(/C=N\Cc2ccco2)cc1 (calculated, gas phase, atoms numbered as in the SMILES, hydrogens last, ±0.4 kJ/mol):

conformer,shape,relative energy (kJ/mol)
1,C4-C5-C6-N7 141°; C6-N7-C8-C9 102°; N7-C8-C9-C10 -5°,0.00
2,C4-C5-C6-N7 -143°; C6-N7-C8-C9 149°; N7-C8-C9-C10 4°,2.87
3,C4-C5-C6-N7 52°; C6-N7-C8-C9 -112°; N7-C8-C9-C10 121°,5.36
4,C4-C5-C6-N7 -40°; C6-N7-C8-C9 -145°; N7-C8-C9-C10 108°,5.73